**Isomers (calculated, isolated molecules, 298.15 K)**

C8H13N (±0.008 eV):

isomer: relative enthalpy (eV)
- C[C@H]1CCC[C@@H](C#N)C1: 0.003
- C[C@H]1CCC[C@H](C#N)C1: 0.000

C8H13N3O2 (±0.02 eV):

- CC(=O)NCc1onnc1C(C)C: 1.068
- NNc1ccc(N)c([C@H](O)CO)c1: 1.104
- COC(=O)c1nnc(C(C)(C)C)[nH]1: 0.000
- C1COC[C@H](CCc2nnno2)C1: 2.246
- N#C[C@H]1CN(/C=N/O)C[C@H]1CCO: 2.221
- C#C[C@]12CCN[C@H]1OCN[C@H]2NO: 3.824

C6H7F3O2 (±0.009 eV):

- C=CC[C@H]1O[C@@H]1OC(F)(F)F: 0.000
- C=CC[C@H]1O[C@H]1OC(F)(F)F: 0.010